Reaction enthalpies from bond strengths, computed (isolated molecules, 298.15 K, bond dissociation enthalpies in kJ/mol, from a machine-learned potential, ±2 kJ/mol)

CC(C)(C)c1ccc(Cl)cn1 + ammonia, N -> CC(C)(C)N + 3-chloropyridine, Clc1cccnc1: ΔH 42.6 kJ/mol
  broken: C-C in CC(C)(C)c1ccc(Cl)cn1 405.9, N-H in ammonia, N 448.6
  formed: C-N in CC(C)(C)N 359.0, C-H in 3-chloropyridine, Clc1cccnc1 452.9

CC(C)(C)c1ccc(S(C)(=O)=O)nc1 + chlorine, ClCl -> CC(C)(C)c1ccc(S(=O)(=O)CCl)nc1 + hydrogen chloride, Cl: ΔH -98.1 kJ/mol
  broken: C-H in CC(C)(C)c1ccc(S(C)(=O)=O)nc1 438.0, Cl-Cl in chlorine, ClCl 242.0
  formed: C-Cl in CC(C)(C)c1ccc(S(=O)(=O)CCl)nc1 347.0, H-Cl in hydrogen chloride, Cl 431.1